# Vibrations, calculated (isolated molecules, harmonic)

## O=C(O)C[C@@H]1CC[C@H]1C1CCC1, C10H16O2

Frequencies (harmonic, cm-1): 16, 56, 69, 82, 121, 152, 182, 256, 279, 351, 384, 435, 457, 534, 603, 636, 660, 691, 762, 785, 834, 868, 890, 903, 912, 936, 945, 956, 959, 1002, 1015, 1065, 1070, 1115, 1132, 1142, 1159, 1194, 1205, 1215, 1226, 1249, 1257, 1260, 1262, 1264, 1269, 1277, 1288, 1295, 1305, 1331, 1372, 1421, 1434, 1470, 1483, 1488, 1490, 1509, 1518, 1814, 3004, 3036, 3036, 3043, 3050, 3052, 3057, 3066, 3069, 3100, 3109, 3113, 3122, 3125, 3133, 3767
Zero-point energy: 154.7 kcal/mol
Entropy at 298.15 K (vibrations below 60 cm^-1 counted as 60): 457.1 J/(mol K)
Rotational constants (GHz): 1.098, 0.749, 0.492

## C=C/C=C(/B(O)O)C(=O)c1ccc(OC)cc1, C12H13BO4

Frequencies (harmonic, cm-1): 31, 49, 60, 71, 90, 118, 131, 158, 176, 210, 241, 249, 282, 295, 324, 333, 378, 391, 426, 478, 494, 523, 530, 560, 615, 635, 650, 688, 718, 745, 766, 793, 814, 830, 858, 894, 942, 960, 963, 975, 997, 1025, 1027, 1030, 1072, 1086, 1127, 1130, 1182, 1191, 1208, 1214, 1287, 1294, 1326, 1332, 1352, 1368, 1394, 1440, 1452, 1458, 1480, 1508, 1517, 1551, 1613, 1619, 1652, 1672, 1676, 3027, 3098, 3143, 3147, 3164, 3186, 3199, 3201, 3214, 3225, 3244, 3692, 3858
Zero-point energy: 147.4 kcal/mol
Entropy at 298.15 K (vibrations below 60 cm^-1 counted as 60): 541.7 J/(mol K)
Rotational constants (GHz): 0.790, 0.249, 0.218

## C=C/C=C(\B(O)O)C(=O)c1ccc(OC)cc1, C12H13BO4

Frequencies (harmonic, cm-1): 33, 51, 59, 68, 94, 128, 141, 153, 191, 216, 236, 264, 278, 294, 316, 340, 388, 403, 428, 458, 498, 515, 533, 580, 625, 643, 650, 703, 720, 734, 786, 794, 828, 832, 859, 865, 944, 972, 978, 979, 995, 1028, 1038, 1042, 1076, 1110, 1131, 1136, 1182, 1193, 1213, 1218, 1293, 1307, 1319, 1332, 1335, 1352, 1408, 1445, 1450, 1461, 1480, 1508, 1517, 1551, 1612, 1618, 1653, 1670, 1672, 3027, 3098, 3126, 3145, 3164, 3198, 3200, 3213, 3216, 3224, 3244, 3624, 3846
Zero-point energy: 147.6 kcal/mol
Entropy at 298.15 K (vibrations below 60 cm^-1 counted as 60): 539.6 J/(mol K)
Rotational constants (GHz): 0.812, 0.236, 0.198

## CC(=O)O/C=C\C(=O)OCC(C)(C)C, C10H16O4

Frequencies (harmonic, cm-1): 19, 33, 50, 51, 62, 87, 128, 140, 177, 210, 225, 256, 267, 271, 294, 335, 357, 394, 405, 411, 437, 507, 592, 593, 656, 735, 745, 773, 844, 921, 939, 953, 956, 958, 965, 966, 988, 1001, 1054, 1071, 1072, 1085, 1098, 1238, 1239, 1263, 1272, 1305, 1323, 1325, 1397, 1401, 1403, 1410, 1426, 1441, 1476, 1485, 1486, 1493, 1496, 1502, 1513, 1518, 1529, 1696, 1772, 1830, 3027, 3027, 3031, 3047, 3065, 3096, 3100, 3103, 3106, 3110, 3115, 3118, 3139, 3186, 3214, 3232
Zero-point energy: 157.3 kcal/mol
Entropy at 298.15 K (vibrations below 60 cm^-1 counted as 60): 540.3 J/(mol K)
Rotational constants (GHz): 0.887, 0.442, 0.317

## Nc1nsc(F)c1/N=C/c1nnsn1, C5H3FN6S2

Frequencies (harmonic, cm-1): 26, 58, 64, 107, 167, 188, 240, 260, 306, 315, 385, 400, 444, 486, 504, 556, 562, 579, 606, 619, 685, 726, 754, 768, 833, 862, 892, 972, 1024, 1050, 1131, 1148, 1206, 1291, 1300, 1405, 1476, 1495, 1528, 1605, 1646, 1662, 3134, 3578, 3704
Zero-point energy: 61.1 kcal/mol
Entropy at 298.15 K (vibrations below 60 cm^-1 counted as 60): 464.7 J/(mol K)
Rotational constants (GHz): 1.493, 0.242, 0.209

## Nc1nsc(F)c1/N=C\c1nnsn1, C5H3FN6S2

Frequencies (harmonic, cm-1): 31, 46, 75, 134, 150, 208, 245, 271, 307, 330, 406, 442, 489, 518, 538, 550, 565, 598, 616, 629, 658, 717, 749, 779, 836, 855, 893, 949, 995, 1038, 1128, 1149, 1193, 1288, 1297, 1429, 1475, 1481, 1526, 1622, 1654, 1680, 3157, 3564, 3683
Zero-point energy: 61.4 kcal/mol
Entropy at 298.15 K (vibrations below 60 cm^-1 counted as 60): 456.5 J/(mol K)
Rotational constants (GHz): 1.117, 0.366, 0.316